**Computed deprotonation enthalpies (gas phase, 298.15 K, from a machine-learned potential, ±0.02 eV)**

N#CC(N)C(=O)NCS

ion formed,atom,deprotonation enthalpy (eV)
N#CC(N)C(=O)[N-]CS,N,14.617
N#CC(N)C(=O)NC[S-],S,14.633
N#C[C-](N)C(=O)NCS,C,14.717

CC(=O)CC1NC1C

ion formed,atom,deprotonation enthalpy (eV)
CC(=O)[CH-]C1NC1C,C,15.683
[CH2-]C(=O)CC1NC1C,C,15.844
CC(=O)CC1[N-]C1C,N,16.291

Nc1cccnc1CO

ion formed,atom,deprotonation enthalpy (eV)
[NH-]c1cccnc1CO,N,15.322
Nc1cccnc1C[O-],O,15.657

CSc1ccc[nH]1

ion formed,atom,deprotonation enthalpy (eV)
CSc1ccc[n-]1,N,15.275

C#CCSC

ion formed,atom,deprotonation enthalpy (eV)
[C-]#CCSC,C,16.194

NCCCCCF

ion formed,atom,deprotonation enthalpy (eV)
[NH-]CCCCCF,N,17.004

CCC(=O)Cl

ion formed,atom,deprotonation enthalpy (eV)
C[CH-]C(=O)Cl,C,15.279

CC(N)C(=O)OCC=O

ion formed,atom,deprotonation enthalpy (eV)
CC(N)C(=O)O[CH-]C=O,C,15.391
C[C-](N)C(=O)OCC=O,C,15.709
CC([NH-])C(=O)OCC=O,N,16.452

CCC1CC(F)C(=O)O1

ion formed,atom,deprotonation enthalpy (eV)
CCC1C[C-](F)C(=O)O1,C,15.947

CS(=O)C=CO

ion formed,atom,deprotonation enthalpy (eV)
CS(=O)C=C[O-],O,14.840
[CH2-]S(=O)C=CO,C,15.840